Enthalpies of homolysis of CSCC=CCN=[N+]=[N-] (calculated, isolated molecules, 298.15 K, ±2 kJ/mol):

bond	radicals formed	enthalpy of homolysis (kJ/mol)
C-H	CSCC=[C]CN=[N+]=[N-] + hydrogen atom, [H]	462.0
C-H	CSC[C]=CCN=[N+]=[N-] + hydrogen atom, [H]	460.0
C-C	[CH2]SC + [CH]=CCN=[N+]=[N-]	396.9
C-H	[CH2]SCC=CCN=[N+]=[N-] + hydrogen atom, [H]	396.7
C-C	[CH]=CCSC + [CH2]N=[N+]=[N-]	389.6
C-H	CS[CH]C=CCN=[N+]=[N-] + hydrogen atom, [H]	347.1
C-H	CSCC=C[CH]N=[N+]=[N-] + hydrogen atom, [H]	337.4
C-S	methyl radical, [CH3] + [N-]=[N+]=NCC=CC[S]	313.3
C-S	C[S] + [CH2]C=CCN=[N+]=[N-]	249.2
C-N	[CH2]C=CCSC + [N]=[N+]=[N-]	239.8